## Electron affinities of radicals, calculated (isolated molecules, 298.15 K, ±0.5 kcal/mol)

radical	anion	electron affinity (kcal/mol)
CCN(C)C(=O)[CH]Cl	CCN(C)C(=O)[CH-]Cl	40.9
C=CC(C)(CO)c1nncnc1[N]O	C=CC(C)(CO)c1nncnc1[N-]O	70.4
C=CC(C)(CO)c1nncnc1N[O]	C=CC(C)(CO)c1nncnc1N[O-]	53.4
CP(C)[CH]C(=O)CC(O)C=O	CP(C)[CH-]C(=O)CC(O)C=O	56.2
CP(C)CC(=O)[CH]C(O)C=O	CP(C)CC(=O)[CH-]C(O)C=O	64.0
CP(C)CC(=O)C[C](O)C=O	CP(C)CC(=O)C[C-](O)C=O	43.0
CP(C)CC(=O)CC([O])C=O	CP(C)CC(=O)CC([O-])C=O	64.7
[CH2]C(=O)NC1CCCC(N(C)C)C1	[CH2-]C(=O)NC1CCCC(N(C)C)C1	37.4
CC(=O)[N]C1CCCC(N(C)C)C1	CC(=O)[N-]C1CCCC(N(C)C)C1	64.1
[CH2]C(=O)CCCCCCO	[CH2-]C(=O)CCCCCCO	54.0
CC(=O)[CH]CCCCCO	CC(=O)[CH-]CCCCCO	50.4
CC(=O)CCCCCC[O]	CC(=O)CCCCCC[O-]	54.0
NCC([O])CCO	NCC([O-])CCO	63.0
NCC(O)CC[O]	NCC(O)CC[O-]	61.8